## Bonds broken and formed (calculated, gas phase, 298.15 K, bond dissociation enthalpies in kcal/mol, from a machine-learned potential, ±0.5 kcal/mol)

C(=CCCc1ccccc1)CCc1ccccc1 + C -> CC=CCCc1ccccc1 + CCc1ccccc1
Broken: C-C in C(=CCCc1ccccc1)CCc1ccccc1 103.8, C-H in C 104.7
Formed: C-C in CC=CCCc1ccccc1 101.5, C-H in CCc1ccccc1 101.8
ΔH = 208.5 - 203.3 = 5.2 kcal/mol

N#CC1CCC=CC1c1ccco1 + C -> CC#N + C1=CC(c2ccco2)CCC1
Broken: C-C in N#CC1CCC=CC1c1ccco1 120.7, C-H in C 104.7
Formed: C-C in CC#N 122.3, C-H in C1=CC(c2ccco2)CCC1 99.9
ΔH = 225.4 - 222.2 = 3.2 kcal/mol

N=CC[SiH3] + ClCl -> Cl + N=CC([SiH3])Cl
Broken: H-C in N=CC[SiH3] 89.6, Cl-Cl in ClCl 57.8
Formed: H-Cl in Cl 103.0, C-Cl in N=CC([SiH3])Cl 70.3
ΔH = 147.4 - 173.3 = -25.9 kcal/mol

NC(=O)CC(O)C(O)F + O -> OCC(O)C(O)F + NC=O
Broken: C-C in NC(=O)CC(O)C(O)F 90.5, O-H in O 118.6
Formed: C-O in OCC(O)C(O)F 97.0, C-H in NC=O 93.8
ΔH = 209.1 - 190.8 = 18.3 kcal/mol